Reaction enthalpies from bond strengths, computed (isolated molecules, 298.15 K, bond dissociation enthalpies in kJ/mol, from a machine-learned potential, ±2 kJ/mol)

CC(O)CC=[N+]=[N-] + hydrogen peroxide (OO) → [N-]=[N+]=CCC(O)O + methanol (CO)
Broken: C-C in CC(O)CC=[N+]=[N-] 365.5, O-O in hydrogen peroxide (OO) 209.5
Formed: C-O in [N-]=[N+]=CCC(O)O 419.9, C-O in methanol (CO) 384.1
ΔH = 575.0 - 804.0 = -229.0 kJ/mol

CC(O)CP(=O)(O)O + hydrogen sulfide (S) → O=P(O)(O)CS + ethanol (CCO)
Broken: C-C in CC(O)CP(=O)(O)O 373.8, S-H in hydrogen sulfide (S) 380.5
Formed: C-S in O=P(O)(O)CS 311.9, C-H in ethanol (CCO) 396.2
ΔH = 754.3 - 708.1 = 46.2 kJ/mol

CCC(O)CC(=O)O + hydrogen peroxide (OO) → water (O) + CCC(O)(O)CC(=O)O
Broken: H-C in CCC(O)CC(=O)O 394.4, O-O in hydrogen peroxide (OO) 209.5
Formed: H-O in water (O) 496.4, C-O in CCC(O)(O)CC(=O)O 416.9
ΔH = 603.9 - 913.3 = -309.4 kJ/mol

CCC(O)CC(=O)OC + hydrogen peroxide (OO) → CCC(O)O + COC(=O)CO
Broken: C-C in CCC(O)CC(=O)OC 356.3, O-O in hydrogen peroxide (OO) 209.5
Formed: C-O in CCC(O)O 420.2, C-O in COC(=O)CO 380.3
ΔH = 565.8 - 800.5 = -234.7 kJ/mol

CCC(O)CC(N)=O + water (O) → hydroxylamine (NO) + CCC(O)CC=O
Broken: N-C in CCC(O)CC(N)=O 419.7, O-H in water (O) 496.4
Formed: N-O in hydroxylamine (NO) 265.9, C-H in CCC(O)CC=O 376.2
ΔH = 916.1 - 642.1 = 274.0 kJ/mol